## Bond dissociation enthalpy by substituent (computed, gas phase, 298.15 K, machine-learned potential, ±0.6 kcal/mol)

substituent       molecule                  product                          bond dissociation enthalpy (kcal/mol)
4-methylphenyl    Cc1ccc(CC(=O)c2ccco2)cc1  [CH2]c1ccc(C)cc1 + O=[C]c1ccco1  73.5
trifluoromethoxy  O=C(COC(F)(F)F)c1ccco1    O=[C]c1ccco1 + [CH2]OC(F)(F)F    82.1
cyclobutyl        O=C(CC1CCC1)c1ccco1       O=[C]c1ccco1 + [CH2]C1CCC1       85.4
chloromethyl      O=C(CCCl)c1ccco1          O=[C]c1ccco1 + [CH2]CCl          85.5
benzyl            O=C(CCc1ccccc1)c1ccco1    O=[C]c1ccco1 + [CH2]Cc1ccccc1    86.7
H                 CC(=O)c1ccco1             [CH3] + O=[C]c1ccco1             86.8

substituent      molecule                      product                                bond dissociation enthalpy (kcal/mol)
isopropyl        CC(C)N1CCC(C(=O)O)CC1         CC(C)N1[CH]CC(C(=O)O)CC1 + [H]         90.9
vinyl            C=CN1CCC(C(=O)O)CC1           C=CN1[CH]CC(C(=O)O)CC1 + [H]           91.3
H                O=C(O)C1CCNCC1                O=C(O)C1C[CH]NCC1 + [H]                91.8
carbamoyl        NC(=O)N1CCC(C(=O)O)CC1        NC(=O)N1[CH]CC(C(=O)O)CC1 + [H]        91.9
aminomethyl      NCN1CCC(C(=O)O)CC1            NCN1[CH]CC(C(=O)O)CC1 + [H]            92.0
benzyl           O=C(O)C1CCN(Cc2ccccc2)CC1     O=C(O)C1C[CH]N(Cc2ccccc2)CC1 + [H]     92.3
tert-butyl       CC(C)(C)N1CCC(C(=O)O)CC1      CC(C)(C)N1[CH]CC(C(=O)O)CC1 + [H]      92.4
acetyl           CC(=O)N1CCC(C(=O)O)CC1        CC(=O)N1[CH]CC(C(=O)O)CC1 + [H]        92.4
cyclopropyl      O=C(O)C1CCN(C2CC2)CC1         O=C(O)C1C[CH]N(C2CC2)CC1 + [H]         92.4
methylthio       CSN1CCC(C(=O)O)CC1            CSN1[CH]CC(C(=O)O)CC1 + [H]            92.7
amino            NN1CCC(C(=O)O)CC1             NN1[CH]CC(C(=O)O)CC1 + [H]             92.9
dimethylamino    CN(C)N1CCC(C(=O)O)CC1         CN(C)N1[CH]CC(C(=O)O)CC1 + [H]         93.1
methyl           CN1CCC(C(=O)O)CC1             CN1[CH]CC(C(=O)O)CC1 + [H]             93.1
phenyl           O=C(O)C1CCN(c2ccccc2)CC1      O=C(O)C1C[CH]N(c2ccccc2)CC1 + [H]      93.2
hydroxymethyl    O=C(O)C1CCN(CO)CC1            O=C(O)C1C[CH]N(CO)CC1 + [H]            93.4
nitro            O=C(O)C1CCN([N+](=O)[O-])CC1  O=C(O)C1C[CH]N([N+](=O)[O-])CC1 + [H]  93.4
formyl           O=CN1CCC(C(=O)O)CC1           O=CN1[CH]CC(C(=O)O)CC1 + [H]           93.5
ethynyl          C#CN1CCC(C(=O)O)CC1           C#CN1[CH]CC(C(=O)O)CC1 + [H]           93.5
mercapto         O=C(O)C1CCN(S)CC1             O=C(O)C1C[CH]N(S)CC1 + [H]             93.7
methoxycarbonyl  COC(=O)N1CCC(C(=O)O)CC1       COC(=O)N1[CH]CC(C(=O)O)CC1 + [H]       93.7
acetamido        CC(=O)NN1CCC(C(=O)O)CC1       CC(=O)NN1[CH]CC(C(=O)O)CC1 + [H]       93.9
methylsulfonyl   CS(=O)(=O)N1CCC(C(=O)O)CC1    CS(=O)(=O)N1[CH]CC(C(=O)O)CC1 + [H]    94.5
cyano            N#CN1CCC(C(=O)O)CC1           N#CN1[CH]CC(C(=O)O)CC1 + [H]           94.7
carboxy          O=C(O)C1CCN(C(=O)O)CC1        O=C(O)C1C[CH]N(C(=O)O)CC1 + [H]        94.7
methoxy          CON1CCC(C(=O)O)CC1            CON1[CH]CC(C(=O)O)CC1 + [H]            94.9
hydroxy          O=C(O)C1CCN(O)CC1             O=C(O)C1C[CH]N(O)CC1 + [H]             95.2
trifluoromethyl  O=C(O)C1CCN(C(F)(F)F)CC1      O=C(O)C1C[CH]N(C(F)(F)F)CC1 + [H]      95.2
acetoxy          CC(=O)ON1CCC(C(=O)O)CC1       CC(=O)ON1[CH]CC(C(=O)O)CC1 + [H]       95.5
fluoro           O=C(O)C1CCN(F)CC1             O=C(O)C1C[CH]N(F)CC1 + [H]             96.3

substituent                molecule                      product                                bond dissociation enthalpy (kcal/mol)
phenoxy                    NCCOC(=S)COc1ccccc1           NC[CH]OC(=S)COc1ccccc1 + [H]           97.2
H                          CC(=S)OCCN                    CC(=S)O[CH]CN + [H]                    98.3
4-(trifluoromethyl)phenyl  NCCOC(=S)Cc1ccc(C(F)(F)F)cc1  NC[CH]OC(=S)Cc1ccc(C(F)(F)F)cc1 + [H]  98.3
isopropenyl                C=C(C)CC(=S)OCCN              C=C(C)CC(=S)O[CH]CN + [H]              99.6
carbamoyl                  NCCOC(=S)CC(N)=O              NC[CH]OC(=S)CC(N)=O + [H]              99.8
trifluoromethoxy           NCCOC(=S)COC(F)(F)F           NC[CH]OC(=S)COC(F)(F)F + [H]           99.9
carboxy                    NCCOC(=S)CC(=O)O              NC[CH]OC(=S)CC(=O)O + [H]              100.4